# Electron affinities of radicals, calculated (gas phase, 298.15 K, ±0.02 eV)

| radical | anion | electron affinity (eV) |
| --- | --- | --- |
| COc1ncccc1[O] | COc1ncccc1[O-] | 2.295 |
| COc1ncccc1[S] | COc1ncccc1[S-] | 2.420 |
| COc1cccnc1[O] | COc1cccnc1[O-] | 2.558 |
| CCc1ncccc1[S] | CCc1ncccc1[S-] | 2.613 |